Calculated conformers (isolated molecules, atoms numbered as in the SMILES, hydrogens last, from a machine-learned potential, ±0.1 kcal/mol)

O=C(O)[C@@H](NC1CC1)[N+](=O)[O-]:

conformer: shape | relative energy (kcal/mol)
1: O1-C2-O3-H12 1°; O1-C2-C4-N5 114°; C2-C4-N5-C6 -167°; C4-N5-C6-C7 148°; C2-C4-N9-O10 -118° | 0.00
2: O1-C2-O3-H12 175°; O1-C2-C4-N5 -151°; C2-C4-N5-C6 -168°; C4-N5-C6-C7 152°; C2-C4-N9-O10 93°; hydrogen bond O3-H···N5 2.04 Å | 1.10
3: O1-C2-O3-H12 -2°; O1-C2-C4-N5 13°; C2-C4-N5-C6 -150°; C4-N5-C6-C7 -152°; C2-C4-N9-O10 112° | 2.38
4: O1-C2-O3-H12 -3°; O1-C2-C4-N5 5°; C2-C4-N5-C6 -85°; C4-N5-C6-C7 -150°; C2-C4-N9-O10 -57° | 2.44
5: O1-C2-O3-H12 175°; O1-C2-C4-N5 -155°; C2-C4-N5-C6 -163°; C4-N5-C6-C7 -148°; C2-C4-N9-O10 98°; hydrogen bond O3-H···N5 2.02 Å | 2.60

NCc1ccc2nc(CO)[nH]c2c1:

1: H14-N1-C2-C3 59°; N1-C2-C3-C4 -79°; N7-C8-C9-O10 -144°; C8-C9-O10-H22 71° | 0.00
2: H14-N1-C2-C3 56°; N1-C2-C3-C4 78°; N7-C8-C9-O10 -148°; C8-C9-O10-H22 73° | 0.01
3: H14-N1-C2-C3 -67°; N1-C2-C3-C4 149°; N7-C8-C9-O10 172°; C8-C9-O10-H22 177° | 0.06
4: H14-N1-C2-C3 59°; N1-C2-C3-C4 -80°; N7-C8-C9-O10 178°; C8-C9-O10-H22 179° | 0.14
5: H14-N1-C2-C3 -179°; N1-C2-C3-C4 51°; N7-C8-C9-O10 -178°; C8-C9-O10-H22 179° | 0.45

CC[C@@H]1CC[C@@H]2N(CCO)CC[C@@]12C:

1: C1-C2-C3-C4 -178°; C6-N7-C8-C9 -168°; N7-C8-C9-O10 55°; C8-C9-O10-H30 -36°; hydrogen bond O10-H···N7 2.21 Å | 0.00
2: C1-C2-C3-C4 -178°; C6-N7-C8-C9 -79°; N7-C8-C9-O10 -53°; C8-C9-O10-H30 37°; hydrogen bond O10-H···N7 2.20 Å | 0.33
3: C1-C2-C3-C4 -65°; C6-N7-C8-C9 -167°; N7-C8-C9-O10 54°; C8-C9-O10-H30 -35°; hydrogen bond O10-H···N7 2.20 Å | 0.42
4: C1-C2-C3-C4 -178°; C6-N7-C8-C9 -173°; N7-C8-C9-O10 178°; C8-C9-O10-H30 64° | 3.29
5: C1-C2-C3-C4 -178°; C6-N7-C8-C9 -172°; N7-C8-C9-O10 178°; C8-C9-O10-H30 179° | 3.32

CC[C@@H]1CC[C@H]2N(CCO)CC[C@@]12C:

1: C1-C2-C3-C4 -66°; C6-N7-C8-C9 -159°; N7-C8-C9-O10 52°; C8-C9-O10-H30 -35°; hydrogen bond O10-H···N7 2.17 Å | 0.00
2: C1-C2-C3-C4 -171°; C6-N7-C8-C9 -69°; N7-C8-C9-O10 -53°; C8-C9-O10-H30 33°; hydrogen bond O10-H···N7 2.18 Å | 0.19
3: C1-C2-C3-C4 -158°; C6-N7-C8-C9 162°; N7-C8-C9-O10 -53°; C8-C9-O10-H30 36°; hydrogen bond O10-H···N7 2.19 Å | 1.04
4: C1-C2-C3-C4 50°; C6-N7-C8-C9 164°; N7-C8-C9-O10 -53°; C8-C9-O10-H30 35°; hydrogen bond O10-H···N7 2.19 Å | 1.70
5: C1-C2-C3-C4 -176°; C6-N7-C8-C9 171°; N7-C8-C9-O10 -177°; C8-C9-O10-H30 65° | 2.68